Calculated reaction energies (gas phase, 298.15 K, ±0.7 kcal/mol):

reaction: type, ΔH (kcal/mol), ΔG (kcal/mol), log10 K
Cc1ccc2c(C3CC3)c[nH]c2c1 + [H][H] ⇌ Cc1ccc2c(C(C)C)c[nH]c2c1: opening of the three-membered ring with hydrogen, -36.8, -28.7, 21.0
Cc1ccc2c(C3CC3)c[nH]c2c1 + O[N+](=O)[O-] ⇌ Cc1ccc2c(C3CC3)c([N+](=O)[O-])[nH]c2c1 + O: nitration of the aromatic ring with nitric acid, -30.7, -28.6, 20.9
Cc1ccc2c(C3CC3)c[nH]c2c1 + ClCl ⇌ Cc1ccc2c(C3CC3)c[nH]c2c1Cl + Cl: chlorination of the aromatic ring, -31.3, -30.4, 22.3
Cc1ccc2c(C3CC3)c[nH]c2c1 + [H][H] ⇌ CCCc1c[nH]c2cc(C)ccc12: opening of the three-membered ring with hydrogen, -36.2, -28.3, 20.7
Cc1ccc2c(C3CC3)c[nH]c2c1 + ClCl ⇌ Cc1ccc2c(C3(Cl)CC3)c[nH]c2c1 + Cl: chlorination of a saturated carbon, -29.7, -28.9, 21.2
Cc1ccc2c(C3CC3)c[nH]c2c1 + ClCl ⇌ Cc1cc2[nH]cc(C3CC3)c2cc1Cl + Cl: chlorination of the aromatic ring, -30.2, -29.0, 21.3
Cc1ccc2c(C3CC3)c[nH]c2c1 + ClCl ⇌ Cc1ccc2c(C3CC3Cl)c[nH]c2c1 + Cl: chlorination of a saturated carbon, -28.9, -28.3, 20.8
Cc1ccc2c(C3CC3)c[nH]c2c1 + O[N+](=O)[O-] ⇌ Cc1cc2[nH]cc(C3CC3)c2cc1[N+](=O)[O-] + O: nitration of the aromatic ring with nitric acid, -30.3, -28.0, 20.5
OCn1cccn1 + O[N+](=O)[O-] ⇌ O=[N+]([O-])c1cnn(CO)c1 + O: nitration of the aromatic ring with nitric acid, -27.6, -26.3, 19.3
OCn1cccn1 + ClCl ⇌ OCn1ccc(Cl)n1 + Cl: chlorination of the aromatic ring, -27.6, -27.2, 19.9
OCn1cccn1 + O[N+](=O)[O-] ⇌ O=[N+]([O-])c1ccn(CO)n1 + O: nitration of the aromatic ring with nitric acid, -26.4, -25.2, 18.5
OCn1cccn1 + ClCl ⇌ OCn1nccc1Cl + Cl: chlorination of the aromatic ring, -26.0, -25.6, 18.7
OCn1cccn1 + ClCl ⇌ OC(Cl)n1cccn1 + Cl: chlorination of a saturated carbon, -30.8, -30.0, 22.0
OCn1cccn1 ⇌ O=Cn1cccn1 + [H][H]: loss of hydrogen from the alcohol, 11.0, 2.9, -2.1
C[Si](C)(C)OC=CC(F)(F)F + [H][H] ⇌ C[Si](C)(C)OCCC(F)(F)F: hydrogenation of the C=C bond, -27.3, -18.5, 13.6
C[Si](C)(C)OC=CC(F)(F)F + Cl ⇌ C[Si](C)(C)OCC(Cl)C(F)(F)F: addition of hydrogen chloride to the C=C bond, -8.1, 3.2, -2.4
C[Si](C)(C)OC=CC(F)(F)F + C ⇌ CC=CO[Si](C)(C)C + FC(F)F: exchange of groups with methane, 7.3, 5.0, -3.6
C[Si](C)(C)OC=CC(F)(F)F + BrBr ⇌ C[Si](C)(C)OC(Br)C(Br)C(F)(F)F: addition of bromine to the C=C bond, -21.6, -9.1, 6.7
C[Si](C)(C)OC=CC(F)(F)F + Cl ⇌ C[Si](C)(C)OC(Cl)CC(F)(F)F: addition of hydrogen chloride to the C=C bond, -15.7, -4.2, 3.1
C[Si](C)(C)OC=CC(F)(F)F + C ⇌ C=CO[Si](C)(C)C + CC(F)(F)F: exchange of groups with methane, 1.1, -0.6, 0.4
C[Si](C)(C)OC=CC(F)(F)F + ClCl ⇌ C[Si](C)(CCl)OC=CC(F)(F)F + Cl: chlorination of a saturated carbon, -24.4, -23.7, 17.4
C[Si](C)(C)OC=CC(F)(F)F + Br ⇌ C[Si](C)(C)OC(Br)CC(F)(F)F: addition of hydrogen bromide to the C=C bond, -17.2, -5.6, 4.1
CC(=O)Oc1cccc(CCN)c1 + ClCl ⇌ NCCc1cccc(OC(=O)CCl)c1 + Cl: chlorination of a saturated carbon, -23.1, -22.0, 16.1
CC(=O)Oc1cccc(CCN)c1 + ClCl ⇌ CC(=O)Oc1cccc(CCN)c1Cl + Cl: chlorination of the aromatic ring, -28.7, -27.8, 20.4
CC(=O)Oc1cccc(CCN)c1 + C ⇌ CC(=O)Oc1cccc(C)c1 + CCN: exchange of groups with methane, 4.0, 0.9, -0.7
CC(=O)Oc1cccc(CCN)c1 + C ⇌ CCc1cccc(OC(C)=O)c1 + CN: exchange of groups with methane, 5.8, 3.3, -2.4
CC(=O)Oc1cccc(CCN)c1 + ClCl ⇌ CC(=O)Oc1cc(CCN)ccc1Cl + Cl: chlorination of the aromatic ring, -28.5, -27.8, 20.4
CC(=O)Oc1cccc(CCN)c1 + ClCl ⇌ CC(=O)Oc1cccc(CC(N)Cl)c1 + Cl: chlorination of a saturated carbon, -35.5, -34.5, 25.3
CC(=O)Oc1cccc(CCN)c1 + O[N+](=O)[O-] ⇌ CC(=O)Oc1cc(CCN)cc([N+](=O)[O-])c1 + O: nitration of the aromatic ring with nitric acid, -30.6, -29.0, 21.2
CC(=O)Oc1cccc(CCN)c1 + O[N+](=O)[O-] ⇌ CC(=O)Oc1cccc(CCN)c1[N+](=O)[O-] + O: nitration of the aromatic ring with nitric acid, -25.4, -23.5, 17.3
COCCC(=S)OCC(C)=O + ClCl ⇌ COCCC(=S)OC(Cl)C(C)=O + Cl: chlorination of a saturated carbon, -26.7, -26.3, 19.3
COCCC(=S)OCC(C)=O + CO ⇌ COCCC(=S)OCC(C)(O)OC: addition of methanol to the carbonyl group, -9.2, 4.5, -3.3
COCCC(=S)OCC(C)=O + [H][H] ⇌ COCCC(=S)OCC(C)O: hydrogenation of the C=O bond, -18.4, -8.4, 6.1
COCCC(=S)OCC(C)=O + CN ⇌ CN=C(C)COC(=S)CCOC + O: imine formation with methylamine, -0.4, 0.9, -0.7
COCCC(=S)OCC(C)=O + O ⇌ COCCC(=S)OCC(C)(O)O: hydration of the carbonyl group, -9.0, 3.5, -2.6
COCCC(=S)OCC(C)=O + C ⇌ CC(=O)COC(C)=S + CCOC: exchange of groups with methane, 2.1, -0.8, 0.6
COCCC(=S)OCC(C)=O + C#N ⇌ COCCC(=S)OCC(C)(O)C#N: addition of hydrogen cyanide to the carbonyl group, -11.0, 0.7, -0.5
COCCC(=S)OCC(C)=O + C ⇌ CC + COCCC(=S)OCC=O: exchange of groups with methane, 10.2, 9.5, -6.9
c1coc(-c2cncs2)c1 + O[N+](=O)[O-] ⇌ O=[N+]([O-])c1ncsc1-c1ccco1 + O: nitration of the aromatic ring with nitric acid, -24.4, -22.6, 16.5
c1coc(-c2cncs2)c1 + ClCl ⇌ Clc1ccc(-c2cncs2)o1 + Cl: chlorination of the aromatic ring, -26.2, -25.7, 18.8
c1coc(-c2cncs2)c1 + O[N+](=O)[O-] ⇌ O=[N+]([O-])c1coc(-c2cncs2)c1 + O: nitration of the aromatic ring with nitric acid, -26.4, -25.0, 18.3
c1coc(-c2cncs2)c1 + ClCl ⇌ Clc1ccoc1-c1cncs1 + Cl: chlorination of the aromatic ring, -26.5, -25.8, 18.9
O=Cn1cnnc1NO + NO ⇌ ON=Cn1cnnc1NO + O: oxime formation, -5.1, -3.9, 2.8
O=Cn1cnnc1NO + C#N ⇌ N#CC(O)n1cnnc1NO: addition of hydrogen cyanide to the carbonyl group, -5.0, 6.2, -4.6
O=Cn1cnnc1NO + CO ⇌ COC(O)n1cnnc1NO: addition of methanol to the carbonyl group, -8.7, 4.2, -3.1
O=Cn1cnnc1NO + OO ⇌ O=C(O)n1cnnc1NO + O: oxidation of the C(=O)-H group with hydrogen peroxide, -83.8, -82.4, 60.4
O=Cn1cnnc1NO + O[N+](=O)[O-] ⇌ O=Cn1c(NO)nnc1[N+](=O)[O-] + O: nitration of the aromatic ring with nitric acid, -18.2, -16.9, 12.4
O=Cn1cnnc1NO + ClCl ⇌ O=Cn1c(Cl)nnc1NO + Cl: chlorination of the aromatic ring, -25.5, -25.0, 18.3
O=Cn1cnnc1NO + [H][H] ⇌ OCn1cnnc1NO: hydrogenation of the C=O bond, -14.1, -5.7, 4.2
O=Cn1cnnc1NO + CN ⇌ CN=Cn1cnnc1NO + O: imine formation with methylamine, -3.1, -1.7, 1.2
FN1CCN(Cc2ccccc2)CC1 + ClCl ⇌ FN1CCN(Cc2cccc(Cl)c2)CC1 + Cl: chlorination of the aromatic ring, -29.6, -28.8, 21.1
FN1CCN(Cc2ccccc2)CC1 + C ⇌ CN1CCN(F)CC1 + Cc1ccccc1: exchange of groups with methane, 5.1, 2.2, -1.6
FN1CCN(Cc2ccccc2)CC1 + ClCl ⇌ FN1CCN(C(Cl)c2ccccc2)CC1 + Cl: chlorination of a saturated carbon, -33.1, -32.2, 23.6
FN1CCN(Cc2ccccc2)CC1 + O[N+](=O)[O-] ⇌ O=[N+]([O-])c1ccc(CN2CCN(F)CC2)cc1 + O: nitration of the aromatic ring with nitric acid, -30.6, -28.9, 21.2
FN1CCN(Cc2ccccc2)CC1 + ClCl ⇌ FN1CCN(Cc2ccccc2)C(Cl)C1 + Cl: chlorination of a saturated carbon, -33.1, -32.4, 23.8
FN1CCN(Cc2ccccc2)CC1 + O[N+](=O)[O-] ⇌ O=[N+]([O-])c1cccc(CN2CCN(F)CC2)c1 + O: nitration of the aromatic ring with nitric acid, -30.5, -28.8, 21.1
FN1CCN(Cc2ccccc2)CC1 + ClCl ⇌ FN1CCN(Cc2ccccc2Cl)CC1 + Cl: chlorination of the aromatic ring, -28.9, -28.0, 20.5
Sc1c(Cl)cccc1Br + O[N+](=O)[O-] ⇌ O=[N+]([O-])c1cc(Cl)c(S)c(Br)c1 + O: nitration of the aromatic ring with nitric acid, -28.2, -26.7, 19.6
Sc1c(Cl)cccc1Br + ClCl ⇌ Sc1c(Cl)cc(Cl)cc1Br + Cl: chlorination of the aromatic ring, -27.7, -27.3, 20.0
Sc1c(Cl)cccc1Br + O[N+](=O)[O-] ⇌ O=[N+]([O-])c1ccc(Cl)c(S)c1Br + O: nitration of the aromatic ring with nitric acid, -21.4, -20.3, 14.9
Sc1c(Cl)cccc1Br + Cl ⇌ Sc1c(Cl)cccc1Cl + Br: exchange of bromine for chlorine, 1.0, 1.0, -0.7
Sc1c(Cl)cccc1Br + ClCl ⇌ Sc1c(Br)ccc(Cl)c1Cl + Cl: chlorination of the aromatic ring, -26.4, -25.8, 18.9
CC(C)(C)N=CC=CCCl + Br ⇌ CC(C)(C)N=CC(Br)CCCl: addition of hydrogen bromide to the C=C bond, -15.2, -3.9, 2.8
CC(C)(C)N=CC=CCCl + C=CC=C ⇌ CC(C)(C)N=CC1CC=CCC1CCl: Diels-Alder reaction with 1,3-butadiene, -37.7, -22.3, 16.4
CC(C)(C)N=CC=CCCl + C ⇌ C=CC=NC(C)(C)C + CCCl: exchange of groups with methane, 3.9, 1.8, -1.4
CC(C)(C)N=CC=CCCl + [H][H] ⇌ CC(C)(C)N=CCCCCl: hydrogenation of the C=C bond, -27.4, -18.0, 13.2
CC(C)(C)N=CC=CCCl + ClCl ⇌ CC(C)(C)N=CC=CC(Cl)Cl + Cl: chlorination of a saturated carbon, -26.4, -25.6, 18.8
CC(C)(C)N=CC=CCCl + O ⇌ CC(C)(C)N=CC(O)CCCl: addition of water to the C=C bond, -11.2, 0.8, -0.6
CC(C)(C)N=CC=CCCl + Cl ⇌ CC(C)(C)N=CCC(Cl)CCl: addition of hydrogen chloride to the C=C bond, -12.9, -1.3, 1.0
CC(C)(C)N=CC=CCCl + [H][H] ⇌ CC(C)(C)NCC=CCCl: hydrogenation of the C=N bond, -17.4, -8.5, 6.2
COC1CC(C#N)CCC1=O + CN ⇌ CN=C1CCC(C#N)CC1OC + O: imine formation with methylamine, -2.6, -1.5, 1.1
COC1CC(C#N)CCC1=O + O ⇌ COC1CC(C#N)CCC1(O)O: hydration of the carbonyl group, -10.4, 1.9, -1.4
COC1CC(C#N)CCC1=O + NO ⇌ COC1CC(C#N)CCC1=NO + O: oxime formation, -13.3, -11.6, 8.5
COC1CC(C#N)CCC1=O + O ⇌ COC1CC(C(N)=O)CCC1=O: addition of water to the C≡N bond, -17.7, -6.6, 4.9
COC1CC(C#N)CCC1=O + [H][H] ⇌ COC1CC(C#N)CCC1O: hydrogenation of the C=O bond, -19.0, -9.7, 7.1
COC1CC(C#N)CCC1=O + CO ⇌ COC1CC(C#N)CCC1(O)OC: addition of methanol to the carbonyl group, -13.7, 0.0, -0.0
COC1CC(C#N)CCC1=O + C ⇌ C#N + COC1CC(C)CCC1=O: exchange of groups with methane, 8.3, 8.1, -6.0
COC1CC(C#N)CCC1=O + ClCl ⇌ N#CC1CCC(=O)C(OCCl)C1 + Cl: chlorination of a saturated carbon, -31.8, -30.7, 22.5